## Electron affinities of radicals (calculated, gas phase, 298.15 K, ±2 kJ/mol)

| radical | anion | electron affinity (kJ/mol) |
| --- | --- | --- |
| ON=CN1CCC1[S] | ON=CN1CCC1[S-] | 261 |
| [O]N=CN1CCCCC1 | [O-]N=CN1CCCCC1 | 137 |
| [O]N=CN1CCCNC1 | [O-]N=CN1CCCNC1 | 166 |
| ON=CN1CCC[N]C1 | ON=CN1CCC[N-]C1 | 139 |